Relaxed molecules, computed positions (Å). Atoms in the order of the SMILES, hydrogens last

# C=Cc1ccc(CC#N)cc1

Bonds of each atom but hydrogen, with their lengths:
C1: C2 1.34, H12 1.08, H13 1.08
C2: C1 1.34, C3 1.47, H14 1.08
C3: C2 1.47, C4 1.39, C11 1.39
C4: C3 1.39, C5 1.39, H15 1.08
C5: C4 1.39, C6 1.39, H16 1.09
C6: C5 1.39, C7 1.51, C10 1.40
C7: C6 1.51, C8 1.47, H17 1.09, H18 1.08
C8: C7 1.47, N9 1.15
N9: C8 1.15
C10: C6 1.40, C11 1.39, H19 1.08
C11: C3 1.39, C10 1.39, H20 1.08

Double bond: C1=C2
Triple bond: C8#N9
Aromatic bonds: C3:C4, C3:C11, C4:C5, C5:C6, C6:C10, C10:C11

atom	x (Å)	y (Å)	z (Å)
C1	-2.35	-2.79	0.85
C2	-2.22	-1.76	0.01
C3	-1.12	-0.78	0.00
C4	-1.22	0.33	-0.83
C5	-0.21	1.29	-0.87
C6	0.92	1.15	-0.08
C7	2.02	2.18	-0.11
C8	3.19	1.71	-0.87
N9	4.10	1.34	-1.47
C10	1.03	0.03	0.76
C11	0.02	-0.92	0.79
H12	-3.20	-3.45	0.78
H13	-1.64	-2.99	1.64
H14	-2.98	-1.60	-0.74
H15	-2.09	0.45	-1.46
H16	-0.31	2.15	-1.53
H17	1.67	3.10	-0.57
H18	2.36	2.42	0.89
H19	1.91	-0.09	1.37
H20	0.14	-1.78	1.44

# COS(=O)(=O)c1cccc(CC(=O)O)c1

Bonds of each atom but hydrogen, with their lengths:
C1: O2 1.44, H16 1.09, H17 1.08, H18 1.10
O2: C1 1.44, S3 1.58
S3: O2 1.58, O4 1.41, O5 1.43, C6 1.75
O4: S3 1.41
O5: S3 1.43
C6: S3 1.75, C7 1.40, C15 1.39
C7: C6 1.40, C8 1.38, H19 1.08
C8: C7 1.38, C9 1.40, H20 1.08
C9: C8 1.40, C10 1.39, H21 1.08
C10: C9 1.39, C11 1.50, C15 1.39
C11: C10 1.50, C12 1.52, H22 1.09, H23 1.09
C12: C11 1.52, O13 1.20, O14 1.34
O13: C12 1.20
O14: C12 1.34, H24 0.97
C15: C6 1.39, C10 1.39, H25 1.08

Double bonds: S3=O4, S3=O5, C12=O13
Aromatic bonds: C6:C7, C6:C15, C7:C8, C8:C9, C9:C10, C10:C15

atom	x (Å)	y (Å)	z (Å)
C1	-2.50	0.11	-1.81
O2	-3.01	0.81	-0.66
S3	-2.08	1.92	-0.02
O4	-2.89	2.55	0.95
O5	-1.45	2.65	-1.07
C6	-0.86	0.95	0.78
C7	-1.11	0.45	2.06
C8	-0.17	-0.36	2.66
C9	1.01	-0.68	1.98
C10	1.26	-0.18	0.71
C11	2.52	-0.54	-0.03
C12	2.25	-1.36	-1.28
O13	1.18	-1.56	-1.78
O14	3.40	-1.83	-1.79
C15	0.32	0.65	0.11
H16	-2.23	0.82	-2.59
H17	-3.31	-0.53	-2.14
H18	-1.63	-0.50	-1.53
H19	-2.03	0.72	2.56
H20	-0.34	-0.75	3.65
H21	1.74	-1.33	2.45
H22	3.20	-1.11	0.60
H23	3.06	0.35	-0.35
H24	3.17	-2.32	-2.59
H25	0.49	1.07	-0.87

# CC#C[C@H]1C[C@@H]1/C=C\Oc1ccccc1

Bonds of each atom but hydrogen, with their lengths:
C1: C2 1.46, H16 1.09, H17 1.09, H18 1.09
C2: C1 1.46, C3 1.21
C3: C2 1.21, C4 1.43
C4: C3 1.43, C5 1.51, C6 1.52, H19 1.08
C5: C4 1.51, C6 1.51, H20 1.08, H21 1.08
C6: C4 1.52, C5 1.51, C7 1.47, H22 1.08
C7: C6 1.47, C8 1.32, H23 1.09
C8: C7 1.32, O9 1.37, H24 1.09
O9: C8 1.37, C10 1.37
C10: O9 1.37, C11 1.38, C15 1.39
C11: C10 1.38, C12 1.39, H25 1.08
C12: C11 1.39, C13 1.39, H26 1.08
C13: C12 1.39, C14 1.39, H27 1.08
C14: C13 1.39, C15 1.40, H28 1.08
C15: C10 1.39, C14 1.40, H29 1.08

Double bond: C7=C8
Triple bond: C2#C3
Aromatic bonds: C10:C11, C10:C15, C11:C12, C12:C13, C13:C14, C14:C15

C7=C8 Z: C6 and O9 on the same side

atom	x (Å)	y (Å)	z (Å)
C1	-1.44	5.51	0.64
C2	-1.78	4.11	0.86
C3	-2.07	2.95	1.05
C4	-2.40	1.57	1.26
C5	-3.11	0.80	0.17
C6	-1.66	0.51	0.46
C7	-1.30	-0.75	1.13
C8	-0.16	-1.40	0.95
O9	0.84	-0.89	0.16
C10	1.68	-1.78	-0.46
C11	2.93	-1.30	-0.81
C12	3.83	-2.13	-1.46
C13	3.47	-3.44	-1.77
C14	2.21	-3.91	-1.43
C15	1.30	-3.08	-0.77
H16	-2.19	6.17	1.07
H17	-0.48	5.75	1.10
H18	-1.37	5.72	-0.43
H19	-2.65	1.29	2.27
H20	-3.84	0.07	0.47
H21	-3.34	1.34	-0.74
H22	-0.94	0.89	-0.25
H23	-2.01	-1.18	1.83
H24	0.08	-2.33	1.47
H25	3.19	-0.28	-0.55
H26	4.81	-1.76	-1.73
H27	4.17	-4.09	-2.28
H28	1.92	-4.92	-1.67
H29	0.31	-3.44	-0.53

# C=C/C(Cc1ccccc1)=N/C

Bonds of each atom but hydrogen, with their lengths:
C1: C2 1.33, H13 1.09, H14 1.09
C2: C1 1.33, C3 1.47, H15 1.08
C3: C2 1.47, C4 1.50, N11 1.28
C4: C3 1.50, C5 1.52, H16 1.09, H17 1.09
C5: C4 1.52, C6 1.40, C10 1.39
C6: C5 1.40, C7 1.39, H18 1.08
C7: C6 1.39, C8 1.40, H19 1.08
C8: C7 1.40, C9 1.39, H20 1.08
C9: C8 1.39, C10 1.38, H21 1.09
C10: C5 1.39, C9 1.38, H22 1.08
N11: C3 1.28, C12 1.46
C12: N11 1.46, H23 1.08, H24 1.09, H25 1.10

Double bonds: C1=C2, C3=N11
Aromatic bonds: C5:C6, C5:C10, C6:C7, C7:C8, C8:C9, C9:C10

C3=N11 E: C2 and C12 on opposite sides

atom	x (Å)	y (Å)	z (Å)
C1	-1.49	-0.58	2.44
C2	-1.19	-1.60	1.64
C3	-0.03	-1.64	0.73
C4	0.91	-0.47	0.71
C5	0.38	0.71	-0.08
C6	0.75	2.01	0.28
C7	0.30	3.11	-0.44
C8	-0.54	2.92	-1.54
C9	-0.91	1.63	-1.90
C10	-0.46	0.54	-1.18
N11	0.07	-2.69	0.00
C12	1.17	-2.79	-0.95
H13	-2.37	-0.62	3.08
H14	-0.90	0.33	2.48
H15	-1.80	-2.49	1.61
H16	1.11	-0.15	1.73
H17	1.87	-0.77	0.29
H18	1.39	2.16	1.14
H19	0.59	4.11	-0.15
H20	-0.90	3.77	-2.10
H21	-1.57	1.48	-2.75
H22	-0.77	-0.46	-1.46
H23	0.98	-3.62	-1.62
H24	1.31	-1.88	-1.54
H25	2.11	-2.99	-0.42

# O=C(N[C@H]1CO1)N[N+](=O)[O-]

Bonds of each atom but hydrogen, with their lengths:
O1: C2 1.20
C2: O1 1.20, N3 1.35, N7 1.42
N3: C2 1.35, C4 1.41, H11 1.01
C4: N3 1.41, C5 1.45, O6 1.42, H12 1.08
C5: C4 1.45, O6 1.44, H13 1.08, H14 1.08
O6: C4 1.42, C5 1.44
N7: C2 1.42, N8 1.38, H15 1.01
N8: N7 1.38, O9 1.22, O10 1.22
O9: N8 1.22
O10: N8 1.22

Double bonds: O1=C2, N8=O9

atom	x (Å)	y (Å)	z (Å)
O1	2.04	0.37	-0.85
C2	1.22	0.10	-0.01
N3	-0.12	0.05	-0.19
C4	-0.69	0.41	-1.43
C5	-2.13	0.33	-1.62
O6	-1.46	1.60	-1.46
N7	1.71	-0.17	1.29
N8	1.06	-0.77	2.35
O9	1.79	-1.21	3.22
O10	-0.16	-0.77	2.36
H11	-0.70	-0.12	0.62
H12	0.00	0.29	-2.25
H13	-2.53	0.14	-2.60
H14	-2.74	0.04	-0.78
H15	2.71	-0.30	1.35

# COc1ccc(-c2ccc(C3CCC3)[nH]2)cc1

Bonds of each atom but hydrogen, with their lengths:
C1: O2 1.41, H18 1.09, H19 1.10, H20 1.09
O2: C1 1.41, C3 1.37
C3: O2 1.37, C4 1.39, C17 1.39
C4: C3 1.39, C5 1.38, H21 1.09
C5: C4 1.38, C6 1.40, H22 1.08
C6: C5 1.40, C7 1.46, C16 1.39
C7: C6 1.46, C8 1.38, N15 1.38
C8: C7 1.38, C9 1.42, H23 1.08
C9: C8 1.42, C10 1.37, H24 1.07
C10: C9 1.37, C11 1.48, N15 1.37
C11: C10 1.48, C12 1.55, C14 1.55, H25 1.09
C12: C11 1.55, C13 1.54, H26 1.09, H27 1.09
C13: C12 1.54, C14 1.54, H28 1.09, H29 1.09
C14: C11 1.55, C13 1.54, H30 1.08, H31 1.09
N15: C7 1.38, C10 1.37, H32 1.01
C16: C6 1.39, C17 1.39, H33 1.08
C17: C3 1.39, C16 1.39, H34 1.08

Aromatic bonds: C3:C4, C3:C17, C4:C5, C5:C6, C6:C16, C7:C8, C7:N15, C8:C9, C9:C10, C10:N15, C16:C17

atom	x (Å)	y (Å)	z (Å)
C1	2.64	-5.52	1.20
O2	1.79	-4.95	0.23
C3	1.34	-3.68	0.47
C4	0.50	-3.14	-0.50
C5	0.00	-1.86	-0.35
C6	0.32	-1.08	0.77
C7	-0.20	0.27	0.94
C8	-0.48	1.01	2.07
C9	-0.98	2.27	1.65
C10	-0.99	2.28	0.28
C11	-1.39	3.34	-0.68
C12	-0.39	3.83	-1.76
C13	-1.58	4.00	-2.72
C14	-2.37	3.01	-1.84
N15	-0.53	1.06	-0.14
C16	1.16	-1.64	1.73
C17	1.66	-2.93	1.60
H18	2.14	-5.60	2.16
H19	3.56	-4.93	1.31
H20	2.89	-6.51	0.83
H21	0.25	-3.74	-1.37
H22	-0.68	-1.47	-1.10
H23	-0.36	0.66	3.08
H24	-1.30	3.08	2.28
H25	-1.77	4.19	-0.12
H26	0.26	3.02	-2.08
H27	0.22	4.70	-1.52
H28	-2.00	5.00	-2.66
H29	-1.43	3.74	-3.77
H30	-2.24	1.99	-2.18
H31	-3.43	3.19	-1.67
H32	-0.36	0.80	-1.10
H33	1.44	-1.06	2.60
H34	2.31	-3.33	2.36